Calculated positions (Å), relaxed molecules. Atoms in no particular order

atom x y z
O1 1.200 -0.743 -0.115
O2 -2.183 2.326 0.906
H3 -2.675 0.948 2.294
H4 -1.351 1.046 -1.257
C5 2.471 -0.966 -0.515
F6 3.050 -1.726 0.389
H7 0.889 0.312 -1.897
F8 3.161 0.167 -0.634
C9 -0.776 0.434 -0.580
C10 0.438 0.051 -0.953
F11 2.522 -1.582 -1.695
C12 -1.379 0.074 0.724
H13 -0.636 -0.304 1.424
C14 -2.144 1.217 1.368
Cl15 -2.586 -1.254 0.542

Bonds of each atom but hydrogen, with their lengths:
O1: C5 1.351, C10 1.383
O2: C14 1.202
C5: O1 1.351, F6 1.315, F8 1.332, F11 1.332
F6: C5 1.315
F8: C5 1.332
C9: H4 1.079, C10 1.327, C12 1.481
C10: O1 1.383, H7 1.078, C9 1.327
F11: C5 1.332
C12: C9 1.481, H13 1.089, C14 1.519, Cl15 1.804
C14: O2 1.202, H3 1.101, C12 1.519
Cl15: C12 1.804

Double bonds: O2=C14, C9=C10

SMILES: O=C[C@@H](Cl)/C=C\OC(F)(F)F

Atoms in the order of the SMILES: O2, C14, C12, Cl15, C9, C10, O1, C5, F6, F8, F11

---

atom x y z
H1 0.939 -1.976 -0.822
C2 -0.347 1.872 -0.150
C3 -0.901 3.761 -3.332
O4 0.334 -5.046 2.693
C5 0.844 -2.758 1.108
H6 -1.202 4.217 -5.115
H7 -0.820 3.837 -0.703
O8 -1.600 4.649 -2.924
H9 1.426 -2.243 3.113
H10 -0.337 -4.688 4.830
H11 -0.611 2.074 0.881
C12 0.561 -2.639 2.573
C13 -0.133 2.772 -2.494
H14 -0.261 -1.957 2.788
C15 -0.466 2.872 -1.038
O16 -0.697 3.541 -4.647
C17 0.113 0.530 -0.440
C18 0.691 -1.769 0.213
O19 -0.170 -3.801 4.485
H20 0.387 0.285 -1.460
H21 1.202 -3.722 0.775
H22 -0.315 1.778 -2.900
C23 0.238 -3.965 3.210
H24 -0.030 -0.179 1.525
C25 0.228 -0.429 0.502
H26 0.926 2.978 -2.673

Bonds of each atom but hydrogen, with their lengths:
C2: H11 1.083, C15 1.343, C17 1.448
C3: O8 1.202, C13 1.507, O16 1.349
O4: C23 1.202
C5: C12 1.497, C18 1.343, H21 1.081
O8: C3 1.202
C12: C5 1.497, H9 1.094, H14 1.090, C23 1.506
C13: C3 1.507, C15 1.497, H22 1.089, H26 1.094
C15: C2 1.343, H7 1.081, C13 1.497
O16: C3 1.349, H6 0.965
C17: C2 1.448, H20 1.084, C25 1.349
C18: H1 1.084, C5 1.343, C25 1.447
O19: H10 0.966, C23 1.349
C23: O4 1.202, C12 1.506, O19 1.349
C25: C17 1.349, C18 1.447, H24 1.084

Double bonds: C2=C15, C3=O8, O4=C23, C5=C18, C17=C25

SMILES: O=C(O)C\C=C/C=C/C=C\CC(=O)O

Atoms in the order of the SMILES: O8, C3, O16, C13, C15, C2, C17, C25, C18, C5, C12, C23, O4, O19